Distorted molecules, computed positions (Å), relaxed positions (Å), forces (kcal/mol/Å, ±0.2) and work on the way back, half of force times distance (kcal/mol). Atoms in the order of the SMILES, hydrogens last

FC(F)(F)CCS

12
positions, relaxed positions, forces, work
F -0.414 0.596 2.199 -0.277 0.462 2.105 -12.6 -42.4 -3.9 2.2
C -1.061 -0.256 1.327 -0.974 -0.202 1.173 28.6 97.2 -90.6 10.8
F -2.340 0.168 1.294 -2.261 0.123 1.335 3.3 -20.3 17.3 0.9
F -0.973 -1.519 1.627 -0.857 -1.507 1.452 2.5 5.0 12.0 -0.9
C -0.531 0.174 -0.213 -0.497 0.118 -0.218 27.7 -108.8 40.7 3.4
C 0.881 -0.202 -0.643 0.967 -0.238 -0.417 57.1 -60.4 104.6 15.4
S 1.644 0.018 -2.211 1.535 0.086 -2.105 -18.5 89.4 4.1 4.3
H -0.615 1.137 -0.429 -0.664 1.183 -0.378 -17.6 103.9 5.0 2.9
H -1.170 -0.285 -0.888 -1.125 -0.430 -0.918 -37.9 -27.7 -23.2 1.5
H 1.579 0.254 0.163 1.599 0.291 0.290 -20.5 -9.5 -31.4 -2.4
H 1.150 -1.301 -0.460 1.122 -1.304 -0.269 -24.4 25.1 -0.1 0.3
H 1.564 1.466 -1.872 1.430 1.418 -2.050 12.3 -51.5 -34.6 3.5

Sum of the work: 42.0 kcal/mol. Energy above the relaxed shape: 43.6 kcal/mol

CCC(=O)/C=C\[C@@H](O)NC(C)=O

25
positions, relaxed positions, forces, work
C 3.095 -2.459 0.535 3.027 -2.478 0.531 -73.5 -4.2 -44.8 2.6
C 1.462 -2.681 0.386 1.522 -2.620 0.439 70.0 51.2 -24.4 3.0
C 0.733 -1.281 -0.006 0.826 -1.358 -0.013 50.0 -315.8 69.7 14.2
O 1.312 -0.363 -0.108 1.445 -0.326 -0.222 187.8 308.0 -36.4 20.3
C -0.527 -1.476 -0.154 -0.641 -1.456 -0.184 -320.7 34.6 -80.9 19.8
C -1.366 -0.606 -0.939 -1.390 -0.542 -0.816 -27.0 38.1 51.8 4.7
C -0.958 0.816 -1.495 -0.869 0.720 -1.467 169.1 -104.9 46.3 13.2
O -1.760 1.267 -2.370 -1.769 1.205 -2.417 14.1 8.6 -119.6 2.5
N -0.619 1.821 -0.420 -0.554 1.732 -0.467 118.9 -102.8 -82.9 10.4
C -1.526 2.316 0.268 -1.543 2.316 0.243 -189.4 40.9 27.6 1.3
C -1.060 3.237 1.324 -1.120 3.227 1.363 -48.7 1.6 46.0 2.3
O -2.881 2.133 -0.015 -2.727 2.117 -0.018 140.2 12.2 26.0 10.7
H 3.518 -3.320 0.937 3.479 -3.409 0.870 16.3 -43.7 2.1 1.6
H 3.505 -2.193 -0.439 3.449 -2.222 -0.439 4.2 -1.3 6.3 -0.1
H 3.338 -1.752 1.268 3.301 -1.687 1.225 -2.4 37.2 16.8 0.9
H 1.171 -2.863 1.368 1.086 -2.897 1.404 -24.2 -18.2 37.9 2.0
H 1.187 -3.484 -0.304 1.233 -3.419 -0.248 3.0 3.3 6.3 0.4
H -1.193 -2.209 0.301 -1.115 -2.347 0.207 25.6 -12.9 -0.8 1.9
H -2.585 -0.523 -1.045 -2.455 -0.704 -0.908 69.5 -35.8 12.1 8.6
H 0.142 0.460 -1.981 0.059 0.503 -1.987 -59.3 39.1 19.8 3.2
H -2.463 1.550 -1.895 -2.521 1.544 -1.910 -99.2 42.8 49.7 2.4
H 0.409 1.762 -0.134 0.394 1.752 -0.135 -51.6 8.1 -8.4 0.4
H 0.009 3.458 1.309 -0.058 3.457 1.340 -7.9 0.2 -1.1 0.2
H -1.369 2.728 2.312 -1.361 2.743 2.308 14.2 23.7 -29.8 0.3
H -1.726 4.126 1.192 -1.696 4.146 1.301 21.0 -10.0 10.7 0.8

Sum of the work: 127.6 kcal/mol. Energy above the relaxed shape: 125.5 kcal/mol

Cl/C=C\c1ccccc1

16
positions, relaxed positions, forces, work
Cl 3.098 -0.757 -1.460 3.111 -0.659 -1.525 -1.0 17.5 6.2 0.6
C 2.721 0.775 -0.624 2.740 0.759 -0.619 -40.2 -39.3 23.7 0.0
C 1.518 0.946 0.077 1.577 1.046 -0.025 106.9 86.4 -41.4 9.6
C 0.297 0.234 0.113 0.315 0.311 0.063 -4.4 77.8 11.6 2.7
C 0.245 -1.106 -0.186 0.180 -1.065 -0.163 -112.6 35.4 27.8 4.7
C -1.022 -1.652 -0.086 -1.061 -1.678 -0.042 -63.0 -16.5 41.0 2.3
C -2.244 -0.897 0.429 -2.188 -0.938 0.299 84.1 -72.5 -77.0 8.8
C -1.988 0.436 0.545 -2.065 0.426 0.536 -113.4 62.0 44.5 3.9
C -0.813 1.135 0.455 -0.825 1.039 0.425 37.2 -116.1 -20.9 5.7
H 3.624 1.382 -0.627 3.567 1.450 -0.583 -16.4 5.7 4.0 0.7
H 1.526 2.077 0.376 1.568 2.019 0.455 -7.2 -50.7 -0.3 1.3
H 1.041 -1.679 -0.376 1.041 -1.659 -0.419 64.0 -40.4 -17.8 0.0
H -1.109 -2.746 -0.168 -1.146 -2.742 -0.215 -3.3 12.4 -6.5 0.2
H -3.236 -1.411 0.306 -3.150 -1.421 0.388 27.1 21.5 16.2 1.7
H -2.958 0.984 0.871 -2.931 1.012 0.808 40.4 -7.7 -14.3 0.9
H -0.664 2.147 0.679 -0.732 2.100 0.616 1.8 24.5 3.3 -0.7

Sum of the work: 42.4 kcal/mol. Energy above the relaxed shape: 43.4 kcal/mol